Conformers, calculated (isolated molecules, atoms numbered as in the SMILES, hydrogens last, machine-learned potential, ±0.004 eV)

C[C@@H](c1n[nH]c(F)n1)[P@@](C)CCC1(N(C)C)CCCC1:

| conformer | shape | relative energy (eV) |
| --- | --- | --- |
| 1 | C1-C2-C3-N4 -142°; C1-C2-P9-C10 170°; C2-P9-C11-C12 74°; P9-C11-C12-C13 155°; C11-C12-C13-N14 63° | 0.000 |
| 2 | C1-C2-C3-N4 39°; C1-C2-P9-C10 -41°; C2-P9-C11-C12 -179°; P9-C11-C12-C13 -176°; C11-C12-C13-N14 -55° | 0.019 |
| 3 | C1-C2-C3-N4 -134°; C1-C2-P9-C10 -166°; C2-P9-C11-C12 -173°; P9-C11-C12-C13 -173°; C11-C12-C13-N14 -50° | 0.023 |
| 4 | C1-C2-C3-N4 13°; C1-C2-P9-C10 58°; C2-P9-C11-C12 178°; P9-C11-C12-C13 -180°; C11-C12-C13-N14 -52° | 0.025 |
| 5 | C1-C2-C3-N4 -154°; C1-C2-P9-C10 -167°; C2-P9-C11-C12 -53°; P9-C11-C12-C13 -170°; C11-C12-C13-N14 57° | 0.026 |

C[C@@H](c1n[nH]c(F)n1)[P@](C)CCC1(N(C)C)CCCC1:

| conformer | shape | relative energy (eV) |
| --- | --- | --- |
| 1 | C1-C2-C3-N4 34°; C1-C2-P9-C10 -69°; C2-P9-C11-C12 -71°; P9-C11-C12-C13 -168°; C11-C12-C13-N14 49° | 0.000 |
| 2 | C1-C2-C3-N4 32°; C1-C2-P9-C10 -72°; C2-P9-C11-C12 -70°; P9-C11-C12-C13 -158°; C11-C12-C13-N14 -68° | 0.032 |
| 3 | C1-C2-C3-N4 38°; C1-C2-P9-C10 -62°; C2-P9-C11-C12 -175°; P9-C11-C12-C13 -173°; C11-C12-C13-N14 -177° | 0.056 |
| 4 | C1-C2-C3-N4 32°; C1-C2-P9-C10 -71°; C2-P9-C11-C12 -69°; P9-C11-C12-C13 -163°; C11-C12-C13-N14 -77° | 0.068 |
| 5 | C1-C2-C3-N4 29°; C1-C2-P9-C10 -78°; C2-P9-C11-C12 178°; P9-C11-C12-C13 -179°; C11-C12-C13-N14 -169° | 0.094 |

O=CCC(=O)Nc1cccc(S)c1:

| conformer | shape | relative energy (eV) |
| --- | --- | --- |
| 1 | O1-C2-C3-C4 -2°; C2-C3-C4-O5 -179°; C3-C4-N6-C7 180°; C4-N6-C7-C8 -180°; C10-C11-S12-H21 -179°; hydrogen bond N6-H···O1 1.90 Å | 0.000 |
| 2 | O1-C2-C3-C4 -6°; C2-C3-C4-O5 -174°; C3-C4-N6-C7 179°; C4-N6-C7-C8 -180°; C10-C11-S12-H21 -1°; hydrogen bond N6-H···O1 1.89 Å | 0.017 |
| 3 | O1-C2-C3-C4 -2°; C2-C3-C4-O5 -179°; C3-C4-N6-C7 -180°; C4-N6-C7-C8 0°; C10-C11-S12-H21 0°; hydrogen bond N6-H···O1 1.89 Å | 0.022 |
| 4 | O1-C2-C3-C4 0°; C2-C3-C4-O5 180°; C3-C4-N6-C7 -180°; C4-N6-C7-C8 0°; C10-C11-S12-H21 -179°; hydrogen bond N6-H···O1 1.89 Å | 0.024 |
| 5 | O1-C2-C3-C4 135°; C2-C3-C4-O5 61°; C3-C4-N6-C7 179°; C4-N6-C7-C8 -177°; C10-C11-S12-H21 179° | 0.089 |

CN(C)c1cccc(O)n1:

| conformer | shape | relative energy (eV) |
| --- | --- | --- |
| 1 | C1-N2-C4-C5 -165°; C7-C8-O9-H20 -180° | 0.000 |
| 2 | C1-N2-C4-C5 -165°; C7-C8-O9-H20 0° | 0.176 |